## Calculated reaction energies (gas phase, 298.15 K, from a machine-learned potential, ±0.8 kcal/mol)

reaction: type | ΔH (kcal/mol)
Cc1ccc2nc(CN)[nH]c2c1 + ClCl → Cc1cc2[nH]c(CN)nc2cc1Cl + Cl: chlorination of the aromatic ring | -29.9
Cc1ccc2nc(CN)[nH]c2c1 + ClCl → Cc1ccc2nc(C(N)Cl)[nH]c2c1 + Cl: chlorination of a saturated carbon | -31.9
Cc1ccc2nc(CN)[nH]c2c1 + O[N+](=O)[O-] → Cc1ccc2nc(CN)[nH]c2c1[N+](=O)[O-] + O: nitration of the aromatic ring with nitric acid | -31.4
Cc1ccc2nc(CN)[nH]c2c1 + C → CN + Cc1ccc2nc(C)[nH]c2c1: exchange of groups with methane | 5.6
Cc1ccc2nc(CN)[nH]c2c1 + ClCl → Cc1cc(Cl)c2nc(CN)[nH]c2c1 + Cl: chlorination of the aromatic ring | -28.8
Cc1ccc2nc(CN)[nH]c2c1 + ClCl → NCc1nc2ccc(CCl)cc2[nH]1 + Cl: chlorination of a saturated carbon | -27.9
Cc1ccc2nc(CN)[nH]c2c1 + O[N+](=O)[O-] → Cc1cc([N+](=O)[O-])c2nc(CN)[nH]c2c1 + O: nitration of the aromatic ring with nitric acid | -27.0